## Calculated reaction thermochemistry (gas phase, 298.15 K, ±0.7 kcal/mol)

{"reaction": "CC(C)c1cc(C(C)(C)C)cc(O)c1Cl + hydrogen chloride (Cl) = CC(C)c1cc(O)cc(C(C)(C)C)c1 + chlorine (ClCl)", "type": "reverse of the chlorination of the aromatic ring", "delta_h_kcal_per_mol": 30.5}
{"reaction": "CC(C)c1cc(O)cc(C(C)(C)C)c1Cl + hydrogen chloride (Cl) = CC(C)c1cc(O)cc(C(C)(C)C)c1 + chlorine (ClCl)", "type": "reverse of the chlorination of the aromatic ring", "delta_h_kcal_per_mol": 24.4}
{"reaction": "ethane (CC) + CC(C)c1cc(O)cc(C(C)C)c1 = CC(C)c1cc(O)cc(C(C)(C)C)c1 + methane (C)", "type": "reverse of the exchange of groups with methane", "delta_h_kcal_per_mol": -3.8}
{"reaction": "CC(C)c1cc(O)cc(C(C)(C)C)c1[N+](=O)[O-] + water (O) = CC(C)c1cc(O)cc(C(C)(C)C)c1 + nitric acid (O[N+](=O)[O-])", "type": "reverse of the nitration of the aromatic ring with nitric acid", "delta_h_kcal_per_mol": 23.7}
{"reaction": "ethane (CC) + CCc1cc(O)cc(C(C)(C)C)c1 = CC(C)c1cc(O)cc(C(C)(C)C)c1 + methane (C)", "type": "reverse of the exchange of groups with methane", "delta_h_kcal_per_mol": -3.9}
{"reaction": "CC(C)c1cc(C(C)(C)C)cc(O)c1[N+](=O)[O-] + water (O) = CC(C)c1cc(O)cc(C(C)(C)C)c1 + nitric acid (O[N+](=O)[O-])", "type": "reverse of the nitration of the aromatic ring with nitric acid", "delta_h_kcal_per_mol": 30.2}
{"reaction": "CC(C)c1cc(O)cc(C(C)(C)CCl)c1 + hydrogen chloride (Cl) = CC(C)c1cc(O)cc(C(C)(C)C)c1 + chlorine (ClCl)", "type": "reverse of the chlorination of a saturated carbon", "delta_h_kcal_per_mol": 28.6}
{"reaction": "CC(CCl)c1cc(O)cc(C(C)(C)C)c1 + hydrogen chloride (Cl) = CC(C)c1cc(O)cc(C(C)(C)C)c1 + chlorine (ClCl)", "type": "reverse of the chlorination of a saturated carbon", "delta_h_kcal_per_mol": 29.0}
{"reaction": "COC(=O)c1cnn(C)n1 + water (O) = Cn1ncc(C(=O)O)n1 + methanol (CO)", "type": "reverse of the esterification with methanol", "delta_h_kcal_per_mol": 5.0}
{"reaction": "CNC(=O)c1cnn(C)n1 + water (O) = Cn1ncc(C(=O)O)n1 + methylamine (CN)", "type": "reverse of the condensation of the acid with methylamine", "delta_h_kcal_per_mol": 10.2}
{"reaction": "Cc1cnn(C)n1 + formic acid (O=CO) = Cn1ncc(C(=O)O)n1 + methane (C)", "type": "reverse of the exchange of groups with methane", "delta_h_kcal_per_mol": -6.4}
{"reaction": "Cn1nccn1 + carbon dioxide (O=C=O) = Cn1ncc(C(=O)O)n1", "type": "reverse of the loss of carbon dioxide", "delta_h_kcal_per_mol": 6.4}
{"reaction": "O=C(O)c1cnn(CCl)n1 + hydrogen chloride (Cl) = Cn1ncc(C(=O)O)n1 + chlorine (ClCl)", "type": "reverse of the chlorination of a saturated carbon", "delta_h_kcal_per_mol": 25.1}
{"reaction": "Cn1nc(Cl)c(C(=O)O)n1 + hydrogen chloride (Cl) = Cn1ncc(C(=O)O)n1 + chlorine (ClCl)", "type": "reverse of the chlorination of the aromatic ring", "delta_h_kcal_per_mol": 24.2}
{"reaction": "Cn1nc(C(=O)O)c([N+](=O)[O-])n1 + water (O) = Cn1ncc(C(=O)O)n1 + nitric acid (O[N+](=O)[O-])", "type": "reverse of the nitration of the aromatic ring with nitric acid", "delta_h_kcal_per_mol": 18.3}
{"reaction": "CSC1=CCCC(S)C1 + hydrogen chloride (Cl) = CSC1CC(S)CCC1Cl", "type": "reverse of the loss of hydrogen chloride", "delta_h_kcal_per_mol": -14.5}
{"reaction": "CSC1CC(S)CC(Cl)C1Cl + hydrogen chloride (Cl) = CSC1CC(S)CCC1Cl + chlorine (ClCl)", "type": "reverse of the chlorination of a saturated carbon", "delta_h_kcal_per_mol": 27.8}
{"reaction": "CS(=O)C1CC(S)CCC1Cl + water (O) = CSC1CC(S)CCC1Cl + hydrogen peroxide (OO)", "type": "reverse of the oxidation of the sulfur atom with hydrogen peroxide", "delta_h_kcal_per_mol": 51.3}
{"reaction": "CSC1(Cl)CC(S)CCC1Cl + hydrogen chloride (Cl) = CSC1CC(S)CCC1Cl + chlorine (ClCl)", "type": "reverse of the chlorination of a saturated carbon", "delta_h_kcal_per_mol": 29.2}
{"reaction": "CSC1C=CCC(S)C1 + hydrogen chloride (Cl) = CSC1CC(S)CCC1Cl", "type": "reverse of the loss of hydrogen chloride", "delta_h_kcal_per_mol": -15.2}
{"reaction": "CSC1CC(S)CCC1O + hydrogen chloride (Cl) = CSC1CC(S)CCC1Cl + water (O)", "type": "reverse of the exchange of chlorine for hydroxyl", "delta_h_kcal_per_mol": -3.7}
{"reaction": "CC(O)c1nc(S(C)(=O)=O)co1 = CC(=O)c1nc(S(C)(=O)=O)co1 + hydrogen ([H][H])", "type": "reverse of the hydrogenation of the C=O bond", "delta_h_kcal_per_mol": 16.7}
{"reaction": "ethane (CC) + CS(=O)(=O)c1coc(C=O)n1 = CC(=O)c1nc(S(C)(=O)=O)co1 + methane (C)", "type": "reverse of the exchange of groups with methane", "delta_h_kcal_per_mol": -11.2}
{"reaction": "CC(=O)c1nc(S(C)(=O)=O)c([N+](=O)[O-])o1 + water (O) = CC(=O)c1nc(S(C)(=O)=O)co1 + nitric acid (O[N+](=O)[O-])", "type": "reverse of the nitration of the aromatic ring with nitric acid", "delta_h_kcal_per_mol": 14.0}
{"reaction": "CC(=O)c1nc(S(C)(=O)=O)c(Cl)o1 + hydrogen chloride (Cl) = CC(=O)c1nc(S(C)(=O)=O)co1 + chlorine (ClCl)", "type": "reverse of the chlorination of the aromatic ring", "delta_h_kcal_per_mol": 23.1}
{"reaction": "CC(O)(C#N)c1nc(S(C)(=O)=O)co1 = CC(=O)c1nc(S(C)(=O)=O)co1 + hydrogen cyanide (C#N)", "type": "reverse of the addition of hydrogen cyanide to the carbonyl group", "delta_h_kcal_per_mol": 8.3}
{"reaction": "CN=C(C)c1nc(S(C)(=O)=O)co1 + water (O) = CC(=O)c1nc(S(C)(=O)=O)co1 + methylamine (CN)", "type": "reverse of the imine formation with methylamine", "delta_h_kcal_per_mol": 3.7}
{"reaction": "CC(=O)c1nc(S(=O)(=O)CCl)co1 + hydrogen chloride (Cl) = CC(=O)c1nc(S(C)(=O)=O)co1 + chlorine (ClCl)", "type": "reverse of the chlorination of a saturated carbon", "delta_h_kcal_per_mol": 22.8}
{"reaction": "CC(O)(O)c1nc(S(C)(=O)=O)co1 = CC(=O)c1nc(S(C)(=O)=O)co1 + water (O)", "type": "reverse of the hydration of the carbonyl group", "delta_h_kcal_per_mol": 5.3}
{"reaction": "ethane (CC) + CC1CCN(N(C)C)C(=O)C1 = CCC1CCN(N(C)C)C(=O)C1 + methane (C)", "type": "reverse of the exchange of groups with methane", "delta_h_kcal_per_mol": -2.3}
{"reaction": "CCC1CC(=O)N(N(C)C)CC1Cl + hydrogen chloride (Cl) = CCC1CCN(N(C)C)C(=O)C1 + chlorine (ClCl)", "type": "reverse of the chlorination of a saturated carbon", "delta_h_kcal_per_mol": 30.7}
{"reaction": "CCC1CCN(N(C)C)C(=O)C1Cl + hydrogen chloride (Cl) = CCC1CCN(N(C)C)C(=O)C1 + chlorine (ClCl)", "type": "reverse of the chlorination of a saturated carbon", "delta_h_kcal_per_mol": 27.8}
{"reaction": "COC1OCC(C2CC2)C1Cl + hydrogen chloride (Cl) = COC1CC(C2CC2)CO1 + chlorine (ClCl)", "type": "reverse of the chlorination of a saturated carbon", "delta_h_kcal_per_mol": 29.6}
{"reaction": "COC1CC(C2CC2Cl)CO1 + hydrogen chloride (Cl) = COC1CC(C2CC2)CO1 + chlorine (ClCl)", "type": "reverse of the chlorination of a saturated carbon", "delta_h_kcal_per_mol": 28.1}
{"reaction": "COC1CC(C(C)C)CO1 = COC1CC(C2CC2)CO1 + hydrogen ([H][H])", "type": "reverse of the opening of the three-membered ring with hydrogen", "delta_h_kcal_per_mol": 37.7}
{"reaction": "CCCC1COC(OC)C1 = COC1CC(C2CC2)CO1 + hydrogen ([H][H])", "type": "reverse of the opening of the three-membered ring with hydrogen", "delta_h_kcal_per_mol": 35.9}